## Dissociation curves, computed (isolated molecules, molecules kept rigid in the shapes that they have in contact, zero with the same shapes far apart, machine-learned potential, ±0.004 eV)

### OCC([SiH3])CO and OC=O, H···O

distance (Å)	interaction energy (eV)
1.52	-0.165
1.72	-0.376
1.92	-0.422
2.12	-0.397
2.32	-0.347
2.62	-0.267
2.92	-0.201
3.42	-0.126
3.92	-0.081
4.92	-0.038
5.92	-0.020
7.92	-0.008

### CSNC(N)=O and c1ccccc1, C···C

distance (Å)	interaction energy (eV)
3.03	-0.132
3.23	-0.224
3.43	-0.246
3.63	-0.234
3.83	-0.209
4.13	-0.166
4.43	-0.128
4.93	-0.082
5.43	-0.053
6.43	-0.024
7.43	-0.013
9.43	-0.004

### N/C=C/C=C/S and c1cnc[nH]1, H···N

distance (Å)	interaction energy (eV)
1.68	-0.181
1.88	-0.323
2.08	-0.355
2.28	-0.337
2.48	-0.300
2.78	-0.239
3.08	-0.186
3.58	-0.122
4.08	-0.082
5.08	-0.041
6.08	-0.023
8.08	-0.011

### CCO and c1ccc2ccccc2c1, H···C

distance (Å)	interaction energy (eV)
2.16	-0.125
2.36	-0.217
2.56	-0.239
2.76	-0.227
2.96	-0.202
3.26	-0.160
3.56	-0.124
4.06	-0.080
4.56	-0.052
5.56	-0.024
6.56	-0.012
8.56	-0.004

### Cl and c1cnc[nH]1, H···N

distance (Å)	interaction energy (eV)
1.34	-0.187
1.54	-0.410
1.74	-0.459
1.94	-0.432
2.14	-0.378
2.44	-0.290
2.74	-0.216
3.24	-0.133
3.74	-0.085
4.74	-0.040
5.74	-0.021
7.74	-0.009

### C=C and Nc1ccccc1, C···N

distance (Å)	interaction energy (eV)
3.10	-0.060
3.30	-0.109
3.50	-0.121
3.70	-0.114
3.90	-0.101
4.20	-0.078
4.50	-0.059
5.00	-0.036
5.50	-0.022
6.50	-0.009
7.50	-0.005
9.50	-0.001